Computed geometry and vibrations (isolated molecules, Å, at the energy minimum):

CC(=O)[C@@H]1N[C@H]1C1CCC1, C8H13NO

Harmonic vibrations (cm^-1): 62, 77, 97, 120, 155, 169, 231, 292, 381, 415, 560, 576, 618, 661, 761, 790, 839, 878, 896, 916, 941, 961, 970, 990, 1013, 1051, 1071, 1084, 1114, 1149, 1180, 1203, 1218, 1236, 1260, 1264, 1267, 1278, 1288, 1300, 1368, 1387, 1401, 1470, 1477, 1482, 1484, 1491, 1518, 1758, 3044, 3054, 3063, 3065, 3069, 3114, 3117, 3125, 3133, 3137, 3166, 3168, 3471
Zero-point energy: 5.449 eV
Entropy at 298.15 K (vibrations below 60 cm^-1 counted as 60): 418.4 J/(mol K)
Rotational constants (GHz): 3.611, 0.660, 0.614

23
C8H13NO
H 2.371 2.447 1.009
C 2.263 0.342 1.373
O 3.027 -0.601 1.339
H -3.628 -1.043 -1.093
C -1.473 -1.283 -1.746
H -2.012 -0.191 0.604
H -3.040 0.153 -2.263
H 2.228 2.004 2.701
C -1.952 0.296 -0.368
N 0.310 -1.202 0.967
C 0.545 -0.503 -0.288
H 1.104 -1.812 1.150
H -1.264 -1.535 -2.783
H -2.142 1.362 -0.262
H 1.428 -0.804 -0.844
C -2.756 -0.487 -1.429
H -1.406 -2.179 -1.130
H 0.131 0.918 1.370
H -0.383 0.603 -1.850
C 0.827 0.168 1.017
C 2.701 1.727 1.758
C -0.660 -0.137 -1.097
H 3.779 1.761 1.867

CC(=O)[C@@H]1N[C@H]1[C@H]1CO1, C6H9NO2

Harmonic vibrations (cm^-1): 55, 88, 118, 128, 160, 276, 303, 354, 420, 502, 599, 620, 820, 854, 857, 890, 927, 962, 990, 1021, 1048, 1074, 1103, 1145, 1160, 1172, 1190, 1218, 1253, 1281, 1297, 1342, 1389, 1412, 1473, 1484, 1506, 1544, 1763, 3044, 3111, 3113, 3144, 3155, 3167, 3168, 3206, 3472
Zero-point energy: 3.991 eV
Entropy at 298.15 K (vibrations below 60 cm^-1 counted as 60): 396.5 J/(mol K)
Rotational constants (GHz): 3.700, 0.865, 0.796

18
C6H9NO2
H -0.001 2.129 2.023
O 2.047 -1.306 -0.956
C -0.863 2.345 1.405
H 1.549 -3.307 0.515
H -1.181 -0.937 -0.575
C -0.949 1.754 0.071
H 1.123 1.080 -0.073
C 0.643 -2.737 0.341
C 0.948 -1.525 -0.490
H -1.923 1.600 -0.379
H -0.089 -3.357 -0.179
O -0.585 3.124 0.239
H 0.195 -2.438 1.289
N -0.012 0.404 -1.807
C -0.175 -0.570 -0.727
H -1.771 2.614 1.929
H 0.920 0.261 -2.191
C 0.123 0.865 -0.434

CC(=O)[C@@H]1N[C@@H]1CF, C5H8FNO

Harmonic vibrations (cm^-1): 50, 77, 115, 193, 212, 282, 372, 425, 484, 606, 634, 808, 820, 920, 968, 975, 1017, 1051, 1067, 1100, 1149, 1198, 1216, 1248, 1286, 1319, 1391, 1394, 1428, 1468, 1474, 1484, 1526, 1759, 3045, 3076, 3116, 3136, 3164, 3169, 3176, 3446
Zero-point energy: 3.524 eV
Entropy at 298.15 K (vibrations below 60 cm^-1 counted as 60): 379.7 J/(mol K)
Rotational constants (GHz): 2.683, 1.709, 1.363

16
C5H8FNO
H 0.539 2.994 -0.202
C -0.001 2.185 -0.681
H 0.582 1.784 -1.511
O 0.071 1.155 1.473
C 1.130 -1.529 0.381
H -0.498 -2.137 -0.938
F 2.025 -1.192 -0.630
H -1.651 0.043 -1.041
C -0.975 -0.119 -0.212
N -1.380 -1.148 0.744
C -0.271 1.091 0.309
H 1.290 -0.850 1.216
C -0.263 -1.431 -0.152
H 1.354 -2.550 0.688
H -0.940 2.556 -1.093
H -1.011 -0.853 1.648

CC(=O)[C@@H]1N[C@H]1CF, C5H8FNO

Harmonic vibrations (cm^-1): 60, 101, 123, 133, 203, 290, 354, 411, 491, 594, 618, 827, 851, 922, 977, 1002, 1016, 1047, 1074, 1079, 1150, 1184, 1217, 1236, 1290, 1303, 1371, 1391, 1405, 1473, 1484, 1496, 1521, 1763, 3044, 3067, 3114, 3125, 3162, 3169, 3174, 3473
Zero-point energy: 3.520 eV
Entropy at 298.15 K (vibrations below 60 cm^-1 counted as 60): 381.7 J/(mol K)
Rotational constants (GHz): 3.631, 1.215, 1.029

16
C5H8FNO
O 2.104 0.780 0.406
F -2.081 -0.309 -1.976
H -1.769 -1.918 -0.798
H 0.637 -0.188 -1.651
H 1.076 2.761 1.611
C 0.033 -0.333 0.450
H -0.869 -0.431 1.038
H -1.028 -1.962 -2.415
H 1.660 -1.409 -0.020
C 0.946 0.807 0.768
C 0.354 1.955 1.531
C -1.246 -1.333 -1.552
N 0.659 -1.585 0.023
H 0.068 1.616 2.527
H -0.552 2.304 1.036
C 0.006 -0.755 -0.978

CC(=O)[C@@H]1N[C@@H]1CO, C5H9NO2

Harmonic vibrations (cm^-1): 63, 121, 131, 184, 219, 316, 336, 401, 585, 611, 636, 679, 754, 819, 874, 942, 985, 997, 1054, 1082, 1097, 1138, 1187, 1204, 1234, 1262, 1319, 1389, 1394, 1417, 1439, 1464, 1473, 1484, 1510, 1746, 3019, 3045, 3103, 3114, 3146, 3167, 3170, 3462, 3723
Zero-point energy: 3.874 eV
Entropy at 298.15 K (vibrations below 60 cm^-1 counted as 60): 374.7 J/(mol K)
Rotational constants (GHz): 3.389, 1.640, 1.346

17
C5H9NO2
H 0.874 -2.994 0.150
H -0.995 -1.366 1.086
C -0.688 -0.635 0.350
C -1.083 0.797 0.585
C -0.247 1.980 0.111
N -1.807 -0.010 -0.372
O -0.208 2.128 -1.288
H 0.761 1.916 0.532
H 2.375 -2.109 -0.208
C 0.594 -0.943 -0.332
H 0.328 1.400 -1.626
H -0.708 2.885 0.500
O 0.978 -0.346 -1.323
C 1.406 -2.051 0.276
H -1.620 0.971 1.510
H 1.524 -1.889 1.348
H -1.484 0.265 -1.299

CC(=O)[C@@H]1N[C@H]1CO, C5H9NO2

Harmonic vibrations (cm^-1): 78, 105, 123, 158, 226, 245, 354, 394, 502, 583, 619, 640, 817, 834, 880, 960, 1001, 1005, 1052, 1082, 1088, 1128, 1170, 1209, 1231, 1248, 1286, 1361, 1381, 1401, 1443, 1470, 1479, 1484, 1518, 1760, 3009, 3045, 3096, 3114, 3154, 3169, 3186, 3479, 3762
Zero-point energy: 3.864 eV
Entropy at 298.15 K (vibrations below 60 cm^-1 counted as 60): 379.4 J/(mol K)
Rotational constants (GHz): 4.527, 1.178, 1.067

17
C5H9NO2
H 0.290 0.595 3.487
C 0.607 0.062 2.596
C 0.223 0.832 1.367
O -0.255 1.948 1.410
H 1.150 -0.664 0.020
H -1.520 -0.649 -2.677
H 0.181 1.948 -0.825
H 1.689 -0.073 2.611
H 0.871 -0.655 -2.529
O 0.360 -1.450 -2.337
N 0.408 1.008 -1.139
C -0.720 0.129 -0.869
H 0.160 -0.933 2.570
C -0.885 -0.998 -1.856
H -1.629 0.589 -0.499
H -1.378 -1.847 -1.385
C 0.447 0.157 0.056